## Computed bond lengths and angles of CS(=O)(=O)/C=C/CC1CC1 (isolated molecules, atoms numbered as in the SMILES, hydrogens last)

bond: length (Å)
- C1-S2: 1.766
- S2=O3: 1.434
- S2=O4: 1.434
- S2-C5: 1.751
- C5=C6: 1.331
- C6-C7: 1.497
- C7-C8: 1.502
- C8-C9: 1.500
- C9-C10: 1.505
- C10-C8: 1.503

angle: value (degrees)
- C1-S2-O3: 107.8
- C1-S2-O4: 107.4
- C1-S2-C5: 103.6
- O3-S2-O4: 120.4
- O3-S2-C5: 108.9
- O4-S2-C5: 107.6
- S2-C5-C6: 120.3
- C5-C6-C7: 124.8
- C6-C7-C8: 115.0
- C7-C8-C9: 119.2
- C7-C8-C10: 119.3
- C9-C8-C10: 60.2
- C8-C9-C10: 60.0
- C9-C10-C8: 59.8